# Computed bond strengths (gas phase, 298.15 K, ±0.02 eV)

## CC(C)CCCl

bond	radicals formed	bond dissociation enthalpy (eV)
C-H	[CH2]C(C)CCCl + [H] (hydrogen atom)	4.411
C-H	CC(C)[CH]CCl + [H] (hydrogen atom)	4.265
C-H	CC(C)C[CH]Cl + [H] (hydrogen atom)	4.209
C-H	C[C](C)CCCl + [H] (hydrogen atom)	4.200
C-C	[CH2]C(C)C + [CH2]Cl	3.847
C-C	[CH3] (methyl radical) + C[CH]CCCl	3.840
C-C	C[CH]C (isopropyl radical) + [CH2]CCl	3.796
C-Cl	[CH2]CC(C)C + [Cl] (chlorine atom)	3.694

## C#CC1CC(C)CO1

bond	radicals formed	bond dissociation enthalpy (eV)
C-H	[C]#CC1CC(C)CO1 + [H] (hydrogen atom)	5.749
C-C	[C]#C + CC1C[CH]OC1	5.103
C-H	C#CC1CC([CH2])CO1 + [H] (hydrogen atom)	4.396
C-H	C#CC1[CH]C(C)CO1 + [H] (hydrogen atom)	4.333
C-H	C#CC1C[C](C)CO1 + [H] (hydrogen atom)	4.175
C-H	C#CC1CC(C)[CH]O1 + [H] (hydrogen atom)	4.080
C-C	C#CC1C[CH]CO1 + [CH3] (methyl radical)	3.809
C-H	C#C[C]1CC(C)CO1 + [H] (hydrogen atom)	3.559

## COC1CCN(N)C1

bond	radicals formed	bond dissociation enthalpy (eV)
C-H	COC1[CH]CN(N)C1 + [H] (hydrogen atom)	4.306
C-H	[CH2]OC1CCN(N)C1 + [H] (hydrogen atom)	4.160
C-H	CO[C]1CCN(N)C1 + [H] (hydrogen atom)	4.109
C-H	COC1C[CH]N(N)C1 + [H] (hydrogen atom)	3.991
C-H	COC1[CH]N(N)CC1 + [H] (hydrogen atom)	3.911
C-O	C[O] (methoxy radical) + NN1C[CH]CC1	3.674
N-H	COC1CCN([NH])C1 + [H] (hydrogen atom)	3.511
C-O	[CH3] (methyl radical) + NN1CCC([O])C1	3.486
N-N	COC1CC[N]C1 + [NH2] (amino radical)	2.660

## O=c1cc(F)cc[nH]1

bond	radicals formed	bond dissociation enthalpy (eV)
C-F	O=c1c[c]cc[nH]1 + [F] (fluorine atom)	5.444
C-H	O=c1cc(F)[c]c[nH]1 + [H] (hydrogen atom)	5.167
C-H	O=c1[c]c(F)cc[nH]1 + [H] (hydrogen atom)	5.156
C-H	O=c1cc(F)c[c][nH]1 + [H] (hydrogen atom)	4.943
N-H	O=C1C=C(F)C=C[N]1 + [H] (hydrogen atom)	4.251

## COC(=O)C1CN1

bond	radicals formed	bond dissociation enthalpy (eV)
C-H	COC(=O)C1[CH]N1 + [H] (hydrogen atom)	4.562
C-H	COC(=O)[C]1CN1 + [H] (hydrogen atom)	4.536
C-C	CO[C]=O + [CH]1CN1	4.408
C-O	C[O] (methoxy radical) + O=[C]C1CN1	4.400
C-H	[CH2]OC(=O)C1CN1 + [H] (hydrogen atom)	4.321
N-H	COC(=O)C1C[N]1 + [H] (hydrogen atom)	4.209
C-O	[CH3] (methyl radical) + [O]C(=O)C1CN1	3.871

## C=CC=CCO

bond	radicals formed	bond dissociation enthalpy (eV)
C-C	[CH]=C (vinyl radical) + [CH]=CCO	5.038
C-H	[CH]=CC=CCO + [H] (hydrogen atom)	4.849
C-H	C=CC=[C]CO + [H] (hydrogen atom)	4.784
O-H	C=CC=CC[O] + [H] (hydrogen atom)	4.586
C-H	C=C[C]=CCO + [H] (hydrogen atom)	4.433
C-H	C=[C]C=CCO + [H] (hydrogen atom)	4.404
C-C	[CH]=CC=C + [CH2]O	4.273
C-H	C=CC=C[CH]O + [H] (hydrogen atom)	3.261
C-O	[CH2]C=CC=C + [OH] (hydroxyl radical)	3.207